Geometry and vibrations, computed (isolated molecules, Å, at the energy minimum)

OCCc1cc2cncc(OC(F)(F)F)c2cc1F, C12H9F4NO2:

Frequencies (harmonic, cm-1): 29, 31, 46, 60, 83, 115, 127, 165, 196, 232, 237, 272, 302, 329, 356, 374, 426, 429, 438, 487, 519, 528, 563, 583, 586, 635, 650, 677, 706, 733, 752, 777, 796, 875, 884, 888, 904, 919, 929, 970, 973, 1055, 1070, 1102, 1132, 1173, 1193, 1210, 1222, 1253, 1257, 1263, 1274, 1294, 1303, 1312, 1347, 1371, 1397, 1424, 1449, 1454, 1481, 1495, 1531, 1550, 1614, 1643, 1687, 3017, 3055, 3069, 3116, 3157, 3186, 3206, 3228, 3862
Zero-point energy: 124.4 kcal/mol
Entropy at 298.15 K (vibrations below 60 cm^-1 counted as 60): 540.8 J/(mol K)
Rotational constants (GHz): 0.659, 0.222, 0.187

28
C12H9F4NO2
H -2.06 1.05 0.82
C 0.12 1.02 0.69
C -1.19 0.73 0.25
H -1.11 -3.15 -3.60
N 2.78 1.55 1.50
C 1.23 0.59 -0.08
C -1.34 0.05 -0.92
C 0.42 1.71 1.88
C 1.00 -0.12 -1.28
F -0.00 1.47 4.66
H 0.33 -1.13 -3.63
O -0.63 2.21 2.65
C -0.54 -1.18 -2.97
F -2.58 -0.23 -1.34
H -1.39 -0.76 -3.50
H -1.65 -2.73 -1.97
H 1.94 2.51 3.15
C 1.72 1.96 2.24
F -1.26 0.23 3.44
C -0.82 -2.64 -2.68
H 0.17 -4.10 -1.84
O 0.36 -3.21 -2.14
C 2.53 0.89 0.40
C -0.97 1.49 3.74
H 3.38 0.57 -0.18
C -0.26 -0.40 -1.72
F -2.04 2.06 4.27
H 1.86 -0.45 -1.86

CC(=O)N[C@@]1(C#N)NCC[C@@H]1CC1([N+](=O)[O-])CCCCC1, C14H22N4O3:

Frequencies (harmonic, cm-1): 23, 38, 41, 64, 78, 82, 93, 100, 125, 131, 139, 167, 183, 209, 217, 260, 298, 306, 336, 340, 350, 398, 402, 422, 429, 468, 470, 502, 544, 549, 567, 581, 593, 626, 645, 735, 752, 769, 786, 800, 845, 858, 867, 871, 893, 929, 937, 945, 962, 982, 993, 1006, 1014, 1055, 1059, 1062, 1078, 1089, 1112, 1120, 1131, 1150, 1165, 1173, 1180, 1182, 1211, 1254, 1265, 1278, 1282, 1296, 1313, 1314, 1330, 1352, 1362, 1369, 1374, 1379, 1388, 1390, 1396, 1405, 1412, 1418, 1458, 1469, 1471, 1476, 1487, 1493, 1497, 1498, 1499, 1513, 1525, 1533, 1590, 1742, 2275, 2996, 3021, 3033, 3039, 3040, 3044, 3056, 3057, 3081, 3082, 3086, 3090, 3107, 3114, 3115, 3118, 3125, 3135, 3139, 3164, 3531, 3639
Zero-point energy: 229.3 kcal/mol
Entropy at 298.15 K (vibrations below 60 cm^-1 counted as 60): 621.3 J/(mol K)
Rotational constants (GHz): 0.469, 0.236, 0.198

43
C14H22N4O3
H -1.04 0.63 -0.79
H -2.62 1.11 0.97
H 3.72 2.10 -3.02
H -3.56 0.78 3.24
H 2.86 3.49 -2.32
C -0.13 1.22 3.15
H 1.29 -0.47 -0.31
H -1.67 -1.01 -0.67
N 1.86 0.41 -2.55
N -1.39 0.36 -3.64
H -1.68 1.78 4.55
N -0.59 -1.49 1.79
H -1.83 2.53 2.97
C 0.40 -2.83 -2.34
C -0.85 -0.36 -0.36
C 0.04 0.91 1.66
C -2.53 0.50 3.03
H 0.55 2.03 3.42
C 0.76 -0.52 -2.38
O 0.56 -1.68 2.15
C -2.37 0.21 1.54
H 1.06 0.62 1.45
H 1.54 -2.76 -0.53
O -1.47 -2.34 1.84
H -0.19 -2.91 -0.25
C -1.57 1.60 3.48
C 0.57 -2.44 -0.88
H -0.16 1.81 1.07
H -3.04 -0.58 1.22
H 2.70 0.01 -2.94
H 0.16 0.35 3.73
C 3.12 2.45 -2.18
C 1.86 1.65 -2.01
C -0.45 0.03 -3.05
H -0.66 -2.83 -2.62
O 0.88 2.07 -1.41
N 1.15 -1.77 -3.02
H 3.71 2.37 -1.27
H -2.33 -0.41 3.60
H 0.97 -1.74 -4.01
C 0.47 -0.90 -0.89
H 0.82 -3.80 -2.58
C -0.94 -0.15 1.16

CN(C)c1ccc(N)nc1, C7H11N3:

Frequencies (harmonic, cm-1): 21, 98, 175, 216, 232, 277, 317, 379, 388, 402, 434, 483, 515, 548, 640, 654, 726, 767, 829, 868, 908, 957, 968, 1032, 1081, 1100, 1129, 1164, 1169, 1200, 1254, 1303, 1334, 1368, 1370, 1441, 1453, 1482, 1498, 1504, 1514, 1533, 1547, 1618, 1639, 1669, 2970, 2977, 3090, 3095, 3132, 3139, 3186, 3206, 3218, 3565, 3676
Zero-point energy: 112.2 kcal/mol
Entropy at 298.15 K (vibrations below 60 cm^-1 counted as 60): 399.8 J/(mol K)
Rotational constants (GHz): 3.553, 0.821, 0.677

21
C7H11N3
H -1.02 0.76 -2.53
N -0.95 -2.11 3.10
C 0.24 0.59 1.14
C -0.61 -1.94 0.70
C -0.53 -1.40 1.99
N 0.68 0.93 -1.25
C 0.23 0.14 -0.18
H -0.60 -1.71 3.96
H 1.18 2.84 -1.87
H 0.56 1.59 1.38
H 0.33 -0.35 -2.88
H -0.29 -1.60 -1.37
C 0.08 0.66 -2.54
H 0.48 1.35 -3.27
H 1.58 2.50 -0.20
H -0.10 2.82 -0.64
C -0.23 -1.18 -0.38
H -0.97 -2.95 0.56
H -0.79 -3.11 3.05
C 0.83 2.34 -0.97
N -0.11 -0.16 2.20